## Geometry, computed (gas phase, Å, at the energy minimum)

### CN[C@@H]1CCCC[C@H](S(=O)(=O)Nc2ccc3ccccc3c2)C1, C18H24N2O2S

Rotational constants (GHz): 0.316, 0.181, 0.144

47
CN[C@@H]1CCCC[C@H](S(=O)(=O)Nc2ccc3ccccc3c2)C1
H 4.425 -0.203 1.638
H 2.889 0.982 -0.545
H 1.922 2.626 3.262
C 1.455 2.239 2.356
C 0.195 2.229 -0.447
C -0.515 2.812 0.776
H 3.943 -1.865 1.345
N 2.461 -0.455 0.946
H -2.570 -4.345 1.074
H 1.935 -1.157 0.441
H -3.164 -1.984 1.540
C -1.113 -4.610 -1.987
C 2.542 1.967 1.316
H -0.189 3.577 2.734
H 0.961 4.161 1.553
S -0.919 2.227 -1.854
O -0.283 1.516 -2.915
C -1.636 -4.997 -0.732
H -1.126 3.662 0.468
C -2.763 -0.380 0.200
C -1.680 -2.301 -1.521
C -2.204 -2.691 -0.261
H 0.160 0.329 0.548
C -1.723 -0.941 -1.910
H -1.187 2.043 1.169
H 3.476 1.707 1.816
H 0.970 1.301 2.637
H -0.696 -5.359 -2.645
H -3.171 0.377 0.857
C 2.226 0.847 0.324
C -2.168 -4.056 0.112
H 2.748 2.889 0.766
H -2.881 1.955 -0.859
C 0.784 0.841 -0.188
O -1.387 3.564 -2.036
H 0.759 0.247 -1.101
H -1.615 -6.037 -0.441
H -0.734 -2.996 -3.332
H -1.336 -0.643 -2.874
N -2.261 1.378 -1.410
C 0.427 3.268 1.887
C -1.134 -3.295 -2.373
H 0.968 2.918 -0.803
C -2.233 0.004 -1.056
H 4.337 -0.803 -0.022
C -2.756 -1.695 0.581
C 3.862 -0.849 0.966

### CN[C@@H]1CCCC[C@H](S(C)(=O)=O)NC1, C9H20N2O2S

Rotational constants (GHz): 0.946, 0.395, 0.319

34
CN[C@@H]1CCCC[C@H](S(C)(=O)=O)NC1
H -1.519 -0.485 1.221
C 2.260 2.619 -0.299
C -0.399 -1.881 -0.007
H -1.679 -0.257 -2.818
C -0.480 -1.260 -1.395
O 0.403 4.091 0.786
C -0.778 1.701 -0.751
H 0.396 -0.619 -1.521
H -1.051 2.752 -0.842
H -0.362 -2.076 -2.107
H -0.261 -1.346 2.063
C 0.947 -3.552 1.186
H 0.983 0.390 1.787
C -0.180 1.538 0.644
H 1.618 -2.016 0.026
H 0.888 -3.063 2.167
S 1.042 2.820 0.963
H -2.712 1.411 -1.625
H 0.149 -4.293 1.136
H -0.956 1.806 1.381
C -2.017 0.834 -1.015
N 0.835 -2.660 0.044
H -0.015 1.498 -1.505
O 1.662 2.496 2.219
H 2.605 1.588 -0.287
N 0.448 0.263 0.936
H -2.541 0.657 -0.075
C -1.746 -0.486 -1.752
H 1.896 -4.081 1.135
C -0.495 -0.850 1.121
H 1.836 2.891 -1.261
H -1.227 -2.588 0.117
H 3.065 3.299 -0.032
H -2.616 -1.137 -1.640

### CN[C@@H]1CCCC[C@@]1(C=O)CNc1cccs1, C13H20N2OS

Rotational constants (GHz): 0.705, 0.254, 0.231

37
CN[C@@H]1CCCC[C@@]1(C=O)CNc1cccs1
H -1.401 3.040 1.159
H -0.560 -2.029 1.009
H -0.985 1.073 -1.148
C 0.115 0.003 1.204
O 2.074 -1.287 1.780
H -1.252 -0.928 -0.171
H 2.933 2.477 -0.065
C 0.571 1.198 0.336
H -1.665 -3.815 -4.279
S -1.278 -2.247 -2.445
H -0.265 2.658 -1.007
C 0.994 -3.421 -2.248
C -0.612 1.803 -0.425
H 0.719 -4.853 -3.914
C 0.261 -2.423 -1.665
H -2.694 0.311 0.755
N 1.297 2.149 1.181
C 2.153 3.055 0.428
C 0.310 -4.041 -3.334
H -0.645 1.147 2.860
C 1.296 -0.405 2.070
C -0.927 -3.518 -3.554
H 1.629 3.640 -0.337
H -1.373 -0.437 2.709
C -2.204 1.059 1.383
N 0.657 -1.546 -0.662
H -2.953 1.396 2.100
C -1.033 0.428 2.132
H 1.293 0.811 -0.383
C -1.740 2.224 0.514
H 2.633 3.747 1.117
C -0.329 -1.185 0.344
H 1.517 -1.844 -0.222
H 1.982 -3.695 -1.913
H -2.576 2.622 -0.062
H 1.412 0.145 3.016
H 0.646 2.690 1.735

### CN[C@@H]1CCCC[C@@H]1F, C7H14FN

Rotational constants (GHz): 1.910, 1.591, 1.043

23
CN[C@@H]1CCCC[C@@H]1F
N -0.364 1.055 -1.103
H 0.093 1.017 -2.006
H 1.212 -1.746 1.771
H -0.190 0.025 2.759
H 2.677 -1.281 -0.174
C 0.662 -1.129 -0.859
F 1.045 -1.057 -2.204
H 0.439 -2.180 -0.659
H 0.322 1.159 1.515
H -1.259 -1.409 1.050
H -1.909 0.212 0.964
C -1.582 1.840 -1.221
C -1.004 -0.373 0.805
C 1.389 -0.706 1.479
C 1.803 -0.655 0.010
H -1.402 -0.783 -1.270
H -1.354 2.783 -1.712
H -1.977 2.074 -0.233
C 0.121 0.107 1.717
H 2.204 -0.339 2.104
H 2.051 0.368 -0.272
H -2.372 1.331 -1.790
C -0.605 -0.314 -0.671

### CN[C@@H]1CCCC[C@H]1Nc1nnc(C(C)=O)cc1P(C)C, C15H25N4OP

Rotational constants (GHz): 0.374, 0.183, 0.133

46
CN[C@@H]1CCCC[C@H]1Nc1nnc(C(C)=O)cc1P(C)C
C 3.052 2.327 1.773
H -0.687 0.977 1.450
H 0.772 3.337 0.194
H 2.591 -0.092 -1.140
H -0.141 -4.706 -2.590
H 3.319 2.420 -2.441
H -5.366 -0.306 1.889
H 0.954 2.363 2.273
H 3.805 3.324 0.011
H 1.762 3.495 -1.229
C 1.734 1.622 2.070
C -2.604 -0.924 3.040
C -1.939 -3.585 -2.338
C -4.674 -0.706 1.149
C 1.334 0.760 0.878
N 0.258 -1.263 -0.586
H 0.665 1.299 -1.104
C 2.896 3.325 0.612
H 1.814 0.993 2.957
N -0.201 -2.217 -1.394
H -3.453 -2.208 -0.602
C -1.977 -0.936 0.326
C 1.553 1.478 -0.479
H -1.389 -4.968 -3.844
N -0.038 0.309 1.060
O -3.114 -3.894 -2.378
H -3.203 -0.527 3.859
C 2.965 1.391 -2.457
C -0.584 -0.635 0.246
N 2.744 0.910 -1.101
H -4.690 -1.794 1.206
C -0.903 -4.235 -3.209
H 3.736 0.784 -2.928
H -5.014 -0.388 0.165
C 1.695 2.980 -0.270
P -3.022 -0.007 1.501
C -1.489 -2.521 -1.392
H 1.961 -0.132 0.873
H 3.790 1.571 1.503
H 2.772 4.338 0.998
C -2.420 -1.896 -0.544
H -1.552 -0.772 3.279
H 3.418 2.832 2.666
H -2.797 -1.991 2.934
H 2.061 1.350 -3.081
H -0.393 -3.482 -3.807

### CN[C@@H]1CCCC[C@@H]1S(=O)(=O)c1cnccn1, C11H17N3O2S

Rotational constants (GHz): 0.861, 0.286, 0.249

34
CN[C@@H]1CCCC[C@@H]1S(=O)(=O)c1cnccn1
C 4.344 -2.310 0.993
O -0.636 -1.934 1.373
C -1.297 1.504 -2.194
H 0.938 -1.000 -1.318
C -0.005 0.313 0.116
H 0.833 1.228 -2.341
H -1.199 1.675 1.269
H 1.343 -3.467 1.426
H -0.449 2.832 -0.717
N 3.392 -3.223 1.172
N 2.832 -0.475 1.060
C 0.020 -0.417 -1.222
C -1.316 2.175 -0.825
C 1.888 -1.392 1.246
O 0.215 -0.019 2.704
C 2.146 -2.757 1.292
H -3.531 1.510 1.667
N -2.464 0.295 0.267
S 0.227 -0.789 1.496
H 0.853 0.986 0.199
H 4.858 -0.223 0.771
H -0.821 -1.106 -1.269
H 5.359 -2.672 0.894
C -3.667 0.978 0.717
H -2.199 2.805 -0.717
H -3.997 1.699 -0.030
H -4.463 0.247 0.841
H -0.094 0.096 -3.311
C -1.280 1.145 0.309
H -2.318 -0.529 0.835
C 4.069 -0.946 0.929
H -2.200 0.901 -2.304
C -0.071 0.610 -2.350
H -1.309 2.262 -2.978